## Proton affinities, computed (gas phase, 298.15 K, machine-learned potential, ±1.8 kJ/mol)

### N#CCCCC#N

ion formed: atom, proton affinity (kJ/mol)
N#CCCCC#[NH+]: N, 789

### N#CCCCC=O

[NH+]#CCCCC=O: N, 799
N#CCCCC=[OH+]: O, 795

### N#CCCCCCO

N#CCCCCC[OH2+]: O, 852
[NH+]#CCCCCCO: N, 822